# Calculated enthalpies of homolysis (isolated molecules, 298.15 K, some bonds left out, from a machine-learned potential, ±1.9 kJ/mol)

## NCCC(=O)CO

bond	radicals formed	enthalpy of homolysis (kJ/mol)
O-H	NCCC(=O)C[O] + hydrogen atom, [H]	452
N-H	[NH]CCC(=O)CO + hydrogen atom, [H]	424
C-H	NC[CH]C(=O)CO + hydrogen atom, [H]	391
C-H	N[CH]CC(=O)CO + hydrogen atom, [H]	384
C-O	[CH2]C(=O)CCN + hydroxyl radical, [OH]	377
C-C	[CH2]CN + O=[C]CO	369
C-N	amino radical, [NH2] + [CH2]CC(=O)CO	364
C-C	NCC[C]=O + [CH2]O	347
C-H	NCCC(=O)[CH]O + hydrogen atom, [H]	340
C-C	[CH2]N + [CH2]C(=O)CO	326

## N#CCCCC(=O)O

bond	radicals formed	enthalpy of homolysis (kJ/mol)
C-C	[C]#N + [CH2]CCC(=O)O	510
O-H	N#CCCCC([O])=O + hydrogen atom, [H]	464
C-O	N#CCCC[C]=O + hydroxyl radical, [OH]	461
C-H	N#CC[CH]CC(=O)O + hydrogen atom, [H]	423
C-H	N#CCC[CH]C(=O)O + hydrogen atom, [H]	400
C-C	[CH2]CCC#N + O=[C]O	393
C-H	N#C[CH]CCC(=O)O + hydrogen atom, [H]	392
C-C	[CH2]CC#N + [CH2]C(=O)O	369
C-C	[CH2]C#N + [CH2]CC(=O)O	352

## C#CCC(O)C(O)C=O

bond	radicals formed	enthalpy of homolysis (kJ/mol)
C-H	[C]#CCC(O)C(O)C=O + hydrogen atom, [H]	558
C-C	[C]#C + [CH2]C(O)C(O)C=O	528
O-H	C#CCC(O)C([O])C=O + hydrogen atom, [H]	459
O-H	C#CCC([O])C(O)C=O + hydrogen atom, [H]	457
C-O	C#CC[CH]C(O)C=O + hydroxyl radical, [OH]	414
C-H	C#CC[C](O)C(O)C=O + hydrogen atom, [H]	402
C-H	C#CCC(O)C(O)[C]=O + hydrogen atom, [H]	386
C-H	C#C[CH]C(O)C(O)C=O + hydrogen atom, [H]	381
C-O	C#CCC(O)[CH]C=O + hydroxyl radical, [OH]	373
C-H	C#CCC(O)[C](O)C=O + hydrogen atom, [H]	340
C-C	C#CCC(O)[CH]O + formyl radical, [CH]=O	338
C-C	C#C[CH2] + O=CC(O)[CH]O	318
C-C	C#CC[CH]O + O=C[CH]O	291

## CSCCCBr

bond	radicals formed	enthalpy of homolysis (kJ/mol)
C-H	CSCC[CH]Br + hydrogen atom, [H]	415
C-H	CSC[CH]CBr + hydrogen atom, [H]	401
C-H	[CH2]SCCCBr + hydrogen atom, [H]	390
C-H	CS[CH]CCBr + hydrogen atom, [H]	388
C-C	[CH2]CSC + [CH2]Br	374
C-C	[CH2]SC + [CH2]CBr	335
C-S	C[S] + [CH2]CCBr	307
C-S	methyl radical, [CH3] + [S]CCCBr	307
C-Br	[CH2]CCSC + bromine atom, [Br]	300

## C#CCSc1conn1

bond	radicals formed	enthalpy of homolysis (kJ/mol)
C-H	[C]#CCSc1conn1 + hydrogen atom, [H]	559
C-C	[C]#C + [CH2]Sc1conn1	496
C-S	C#CC[S] + [c]1conn1	404
C-H	C#C[CH]Sc1conn1 + hydrogen atom, [H]	361

## O=CC1CC=CC(=O)C1

bond	radicals formed	enthalpy of homolysis (kJ/mol)
C-H	O=CC1CC=[C]C(=O)C1 + hydrogen atom, [H]	474
C-H	O=CC1C[C]=CC(=O)C1 + hydrogen atom, [H]	455
C-H	O=CC1[CH]C(=O)C=CC1 + hydrogen atom, [H]	391
C-H	O=[C]C1CC=CC(=O)C1 + hydrogen atom, [H]	376
C-H	O=C[C]1CC=CC(=O)C1 + hydrogen atom, [H]	363
C-H	O=CC1[CH]C=CC(=O)C1 + hydrogen atom, [H]	351
C-C	formyl radical, [CH]=O + O=C1C=CC[CH]C1	341

## CSc1nn[nH]n1

bond	radicals formed	enthalpy of homolysis (kJ/mol)
N-H	CSC1=N[N]N=N1 + hydrogen atom, [H]	414
C-H	[CH2]Sc1nn[nH]n1 + hydrogen atom, [H]	401
C-S	C[S] + [c]1nn[nH]n1	398
C-S	methyl radical, [CH3] + [S]c1nn[nH]n1	305

## Fc1nc(Cl)cs1

bond	radicals formed	enthalpy of homolysis (kJ/mol)
C-F	fluorine atom, [F] + Clc1cs[c]n1	515
C-H	Fc1nc(Cl)[c]s1 + hydrogen atom, [H]	503
C-Cl	Fc1n[c]cs1 + chlorine atom, [Cl]	405